## Geometry (computed, isolated molecules, Å, at the energy minimum)

36
C13H22O
H 1.176 3.271 0.900
H 2.027 -3.558 -0.046
H 1.894 2.107 2.019
H 2.016 -2.285 -1.231
H -0.854 2.904 2.081
H 2.275 -2.128 1.696
H -1.689 0.413 1.296
H -0.199 1.473 2.869
H -0.746 0.244 -3.017
C 1.566 -2.600 -0.288
C -0.292 1.985 1.914
C -1.912 1.257 -1.497
C -0.595 0.730 -2.051
C 0.072 -2.818 -0.497
H -2.558 2.390 0.238
C 1.091 2.259 1.295
H -1.640 -1.489 -0.608
C 0.075 -0.262 -1.098
H -0.380 -3.103 0.455
C 0.251 0.331 0.303
C 1.896 -1.584 0.829
H -0.069 -3.675 -1.157
H 1.031 -0.216 2.220
C -0.961 1.100 0.858
C -0.672 -1.604 -1.101
H 1.085 -0.436 -1.474
H -0.987 2.835 -0.402
H -2.377 1.935 -2.213
H 2.700 -0.920 0.508
H -0.897 -1.825 -2.146
H -0.121 -1.359 1.584
O 1.249 1.359 0.197
C 0.725 -0.727 1.305
C -1.640 1.983 -0.190
H -2.616 0.437 -1.336
H 0.077 1.574 -2.215

Structure: C1CC[C@H]2CCC[C@@H]3CCO[C@]23CC1

36
C13H22O
H 1.894 -1.676 1.357
H -1.341 -2.227 2.829
H 0.029 -1.140 2.731
H 1.807 -2.874 0.082
H -2.145 1.745 -0.079
H -1.242 -1.100 -0.530
H 2.028 3.013 -0.625
H 2.030 2.301 1.646
H -1.679 0.301 2.112
C 0.298 0.249 -0.001
H -3.112 0.403 -0.640
C -0.733 -1.642 2.136
H -1.839 0.124 -2.648
C 1.132 -0.936 -0.501
H -0.181 2.257 -0.282
H 0.675 -1.327 -1.413
O 0.835 0.692 1.256
C -1.178 -0.193 0.077
C 1.264 -2.047 0.545
H -2.256 1.815 -2.532
C -0.134 1.408 -2.210
H 0.269 -3.488 1.745
H -2.651 -0.969 1.389
C 2.004 1.469 0.944
H 2.899 0.861 1.094
C -2.096 0.804 -0.631
H -0.018 2.345 -2.754
H -0.707 -2.958 0.401
C 0.438 1.532 -0.817
C -1.640 1.036 -2.082
C -0.020 -2.602 1.175
H 2.140 -0.615 -0.773
C -1.631 -0.584 1.475
H 0.405 0.647 -2.777
C 1.872 1.940 -0.524
H 2.585 1.434 -1.173

Structure: C1CC[C@H]2CCC[C@@H]3CCO[C@@]23CC1

42
C15H26O
O 0.059 1.581 -2.010
C -0.386 -1.211 2.834
H -1.228 1.753 -0.051
C 1.293 0.729 0.606
C 0.356 -1.894 1.673
H -0.629 -0.452 -3.455
C 1.655 2.161 0.205
H -1.814 -0.105 -2.218
C -1.238 0.738 0.347
H -0.908 -3.272 -0.237
H 0.259 -0.448 3.277
C -1.724 -0.546 2.532
H 1.057 -1.788 -0.302
H 2.170 0.101 0.411
H 1.423 -1.834 1.894
H 2.375 2.533 0.936
H -2.364 -1.209 1.944
C 0.207 0.222 -1.618
C -0.873 -2.039 -2.001
H -0.528 -1.960 3.615
H 0.782 2.815 0.264
H 1.697 1.874 -3.234
C -0.840 -0.567 -2.391
C 0.083 0.071 -0.078
H 1.139 0.698 1.685
H 2.968 1.401 -1.307
H -1.965 -1.880 -0.145
H -1.694 -2.543 -2.513
C -1.578 0.801 1.831
C 0.144 -1.451 0.209
H -2.520 1.348 1.917
H -0.837 1.399 2.371
H -2.065 0.237 -0.157
H -2.241 -0.384 3.481
C 1.256 2.268 -2.311
H 1.204 -0.138 -1.910
H 0.119 -2.961 1.694
H 2.896 3.146 -1.272
C -0.985 -2.212 -0.491
H 0.051 -2.520 -2.336
H 0.939 3.292 -2.504
C 2.286 2.246 -1.183

Structure: C1CC[C@H]2CCC[C@H]3OCCCC[C@]23CC1